Isomers, computed (isolated molecules, 298.15 K)

C12H17N5O (±0.3 kcal/mol)

isomer                                      relative enthalpy (kcal/mol)
O=C(Nc1ccnnc1)N[C@@H]1C[C@H]2CCC[C@@H]2N1   11.6
O=C(Nc1ccnnc1)N[C@@H]1C[C@@H]2CCC[C@H]2N1   10.5
O=C(Nc1ccnnc1)N[C@@H]1C[C@@H]2CCC[C@@H]2N1  0.1
O=C(Nc1ccnnc1)N[C@@H]1C[C@H]2CCC[C@H]2N1    0.0

C9H17ClO (±0.2 kcal/mol)

isomer                          relative enthalpy (kcal/mol)
CC(C)(C)[C@@H]1CCC[C@H](Cl)O1   2.5
CC(C)(C)[C@@H]1CCC[C@@H](Cl)O1  0.0

C5H12NPS (±0.4 kcal/mol)

isomer                 relative enthalpy (kcal/mol)
CSC/N=C/P(C)C          8.3
CP(C)[C@@H]1SC[C@H]1N  2.3
CS/C=N/CP(C)C          2.0
CP(C)[C@@H]1CCNS1      0.0

C10H10FNO2 (±0.2 kcal/mol)

isomer                                   relative enthalpy (kcal/mol)
O=[N+]([O-])c1ccc([C@@H]2C[C@@H]2CF)cc1  0.7
O=[N+]([O-])c1ccc([C@@H]2C[C@H]2CF)cc1   0.0

C9H7N3OS (±0.6 kcal/mol)

isomer                    relative enthalpy (kcal/mol)
C#C/C=C\CON(C#C)c1nncs1   183.2
NC(=O)c1nccc(-c2cccs2)n1  4.8
NC(=O)c1ccnc(-c2cccs2)n1  0.0

C20H28ClN3 (±0.3 kcal/mol)

isomer                                                      relative enthalpy (kcal/mol)
C[C@@]12C[C@@H](Cl)[C@@]1(/N=C\[C@@H]1CCCc3ccccc3CC1)CNCN2  13.8
C[C@@]12C[C@@H](Cl)[C@@]1(/N=C/[C@@H]1CCCc3ccccc3CC1)CNCN2  8.1
C[C@@]12C[C@H](Cl)[C@@]1(/N=C/[C@H]1CCCc3ccccc3CC1)CNCN2    6.1
C[C@@]12C[C@H](Cl)[C@@]1(/N=C/[C@@H]1CCCc3ccccc3CC1)CNCN2   0.0

C14H17N3 (±0.3 kcal/mol)

isomer                                     relative enthalpy (kcal/mol)
N#Cc1ccnc(C[C@@H]2C[C@@H]3CCC[C@H]3N2)c1   11.1
N#Cc1ccnc(C[C@@H]2C[C@H]3CCC[C@@H]3N2)c1   10.0
N#Cc1ccnc(C[C@@H]2C[C@H]3CCC[C@H]3N2)c1    0.8
N#Cc1ccnc(C[C@@H]2C[C@@H]3CCC[C@@H]3N2)c1  0.0

C7H8O4 (±0.5 kcal/mol)

isomer                     relative enthalpy (kcal/mol)
CC#CCC(=O)OOC(C)=O         74.1
COOC(=O)Cc1ccco1           68.1
CC(=O)OOCc1ccco1           64.8
C#CC[C@@H](CC(=O)O)C(=O)O  4.6
O=C(O)[C@@H](CO)c1ccco1    0.0